Computed interaction energies (gas phase, molecules kept rigid in the shapes that they have in contact, zero with the same shapes far apart, ±0.1 kcal/mol):

ClC1CCCC1 and fluoroform, FC(F)F, Cl···C

| distance (Å) | interaction energy (kcal/mol) |
| --- | --- |
| 3.10 | -1.4 |
| 3.30 | -3.0 |
| 3.50 | -3.4 |
| 3.70 | -3.2 |
| 3.90 | -2.8 |
| 4.20 | -2.2 |
| 4.50 | -1.6 |
| 5.00 | -1.0 |
| 5.50 | -0.7 |
| 6.50 | -0.3 |
| 7.50 | -0.2 |
| 9.50 | -0.1 |

C=CCCl and methyl formate, COC=O, Cl···C

| distance (Å) | interaction energy (kcal/mol) |
| --- | --- |
| 3.08 | -3.0 |
| 3.28 | -4.7 |
| 3.48 | -5.2 |
| 3.68 | -4.9 |
| 3.88 | -4.4 |
| 4.18 | -3.5 |
| 4.48 | -2.7 |
| 4.98 | -1.7 |
| 5.48 | -1.1 |
| 6.48 | -0.5 |
| 7.48 | -0.3 |
| 9.48 | -0.1 |

dimethylamine, CNC and dimethylamine, CNC, H···N

| distance (Å) | interaction energy (kcal/mol) |
| --- | --- |
| 1.81 | -1.6 |
| 2.01 | -3.9 |
| 2.21 | -4.4 |
| 2.41 | -4.1 |
| 2.61 | -3.6 |
| 2.91 | -2.7 |
| 3.21 | -2.0 |
| 3.71 | -1.2 |
| 4.21 | -0.7 |
| 5.21 | -0.3 |
| 6.21 | -0.1 |
| 8.21 | -0.1 |

CC(N)N and methanethiol, CS, H···S

| distance (Å) | interaction energy (kcal/mol) |
| --- | --- |
| 2.32 | -2.5 |
| 2.52 | -4.0 |
| 2.72 | -4.4 |
| 2.92 | -4.2 |
| 3.12 | -3.7 |
| 3.42 | -2.9 |
| 3.72 | -2.2 |
| 4.22 | -1.3 |
| 4.72 | -0.8 |
| 5.72 | -0.3 |
| 6.72 | -0.2 |
| 8.72 | -0.1 |

CC(=O)/C=C/S and methylamine, CN, S···N

| distance (Å) | interaction energy (kcal/mol) |
| --- | --- |
| 3.01 | -3.1 |
| 3.21 | -5.4 |
| 3.41 | -6.0 |
| 3.61 | -5.7 |
| 3.81 | -5.0 |
| 4.11 | -4.0 |
| 4.41 | -3.0 |
| 4.91 | -2.0 |
| 5.41 | -1.3 |
| 6.41 | -0.7 |
| 7.41 | -0.4 |
| 9.41 | -0.2 |

O=C(O)OC[SiH3] and ethane, CC, H···C

| distance (Å) | interaction energy (kcal/mol) |
| --- | --- |
| 2.02 | -0.5 |
| 2.22 | -2.0 |
| 2.42 | -2.4 |
| 2.62 | -2.2 |
| 2.82 | -1.9 |
| 3.12 | -1.3 |
| 3.42 | -0.9 |
| 3.92 | -0.5 |
| 4.42 | -0.3 |
| 5.42 | -0.1 |
| 6.42 | 0.0 |
| 8.42 | 0.0 |